# Calculated electron affinities of radicals (gas phase, 298.15 K, ±0.5 kcal/mol)

| radical | anion | electron affinity (kcal/mol) |
| --- | --- | --- |
| [C]#CCCC(=N)C(C)C | [C-]#CCCC(=N)C(C)C | 71.5 |
| O=Cc1ncnc([S])n1 | O=Cc1ncnc([S-])n1 | 81.4 |